Enthalpies of isomers (calculated, gas phase, 298.15 K)

C9H12O2Si (±0.2 kcal/mol)

isomer: ΔH relative to the lowest isomer listed (kcal/mol)
O/C(=C/[SiH3])COc1ccccc1: 0.7
O/C(=C\[SiH3])COc1ccccc1: 0.0

C13H17F3N2O2 (±0.9 kcal/mol)

C[C@]1(O)CCC[C@](OCc2cccnc2)(C(F)(F)F)N1: 0.0
COc1c(N(C)C)ccc(CN)c1C(=O)CC(F)(F)F: 20.8

C10H12O3S (±0.6 kcal/mol)

COc1ccc(CC(=O)[S@](C)=O)cc1: 0.0
C[S@](=O)[C@H](O)/C=C\Oc1ccccc1: 8.5

C17H25N (±0.3 kcal/mol)

c1ccc(CCC[C@H]2CCN[C@H]3CCC[C@H]23)cc1: 1.1
c1ccc(CCC[C@H]2CCN[C@H]3CCC[C@@H]23)cc1: 0.0
c1ccc(CCC[C@H]2CCN[C@@H]3CCC[C@@H]23)cc1: 3.7
c1ccc(CCC[C@H]2CCN[C@@H]3CCC[C@H]23)cc1: 2.1

C16H19ClN2O3 (±0.3 kcal/mol)

Cc1cccc(C(=O)N[C@]23[C@H](C(N)=O)C[C@H]2[C@]3(Cl)CCO)c1: 1.1
Cc1cccc(C(=O)N[C@]23[C@H](C(N)=O)C[C@H]2[C@@]3(Cl)CCO)c1: 0.0

C9H14O2 (±0.2 kcal/mol)

CC(=O)[C@H]1C[C@H](C)CCC1=O: 0.0
CC(=O)[C@H]1C[C@@H](C)CCC1=O: 0.0

C15H13NO2 (±0.8 kcal/mol)

O=C(CC(=O)c1ccncc1)Cc1ccccc1: 24.5
NC(=O)CC(=O)c1cccc(-c2ccccc2)c1: 0.0
C=C[C@H](c1ccccc1)c1ccc([N+](=O)[O-])cc1: 92.2
C/C=C/c1cccc(-c2ccc([N+](=O)[O-])cc2)c1: 84.1
NC(=O)c1cccc(/C=C\Oc2ccccc2)c1: 22.9
N#Cc1ccc(C[C@H](CC=O)c2ccco2)cc1: 41.6

C8H13F2NOS (±0.2 kcal/mol)

CC(=O)NC[C@H](C)[C@@H]1SCC1(F)F: 0.0
CC(=O)NC[C@H](C)[C@H]1SCC1(F)F: 0.3